**Computed deprotonation enthalpies (gas phase, 298.15 K, ±2 kJ/mol)**

**CC(=O)c1cccc(NCC(C)C)c1**

ion formed,atom,deprotonation enthalpy (kJ/mol)
CC(=O)c1cccc([N-]CC(C)C)c1,N,1488
[CH2-]C(=O)c1cccc(NCC(C)C)c1,C,1522

**Nc1ccc[nH]1**

ion formed,atom,deprotonation enthalpy (kJ/mol)
Nc1ccc[n-]1,N,1497
[NH-]c1ccc[nH]1,N,1550

**CSCC(=O)OCC=O**

ion formed,atom,deprotonation enthalpy (kJ/mol)
CS[CH-]C(=O)OCC=O,C,1465
CSCC(=O)O[CH-]C=O,C,1482

**CC(=O)OCC(=O)F**

ion formed,atom,deprotonation enthalpy (kJ/mol)
CC(=O)O[CH-]C(=O)F,C,1474
[CH2-]C(=O)OCC(=O)F,C,1510

**CC(O)(C#N)Cc1ccccc1**

ion formed,atom,deprotonation enthalpy (kJ/mol)
CC([O-])(C#N)Cc1ccccc1,O,1476

**COC(=O)CNC(=O)OCC(N)=O**

ion formed,atom,deprotonation enthalpy (kJ/mol)
COC(=O)C[N-]C(=O)OCC(N)=O,N,1447
COC(=O)[CH-]NC(=O)OCC(N)=O,C,1459
COC(=O)CNC(=O)OCC([NH-])=O,N,1481
COC(=O)CNC(=O)O[CH-]C(N)=O,C,1562